## Bonds broken and formed (computed, gas phase, 298.15 K, bond dissociation enthalpies in kJ/mol, from a machine-learned potential, ±2 kJ/mol)

Cc1nc2ccc(C(=O)O)cc2[nH]1 + hydrogen, [H][H] → methane, C + O=C(O)c1ccc2nc[nH]c2c1
Broken: C-C in Cc1nc2ccc(C(=O)O)cc2[nH]1 462.1, H-H in hydrogen, [H][H] 435.4
Formed: C-H in methane, C 438.0, C-H in O=C(O)c1ccc2nc[nH]c2c1 485.4
ΔH = 897.5 - 923.4 = -25.9 kJ/mol